**Conformers (calculated, isolated molecules, atoms numbered as in the SMILES, hydrogens last, from a machine-learned potential, ±0.004 eV)**

**C=CN(C(C)=O)C1CCCC1**

conformer	shape	energy above the lowest (eV)
1	C1-C2-N3-C4 -163°; C2-N3-C4-C5 -9°; C2-N3-C7-C8 -102°	0.000
2	C1-C2-N3-C4 -178°; C2-N3-C4-C5 -1°; C2-N3-C7-C8 58°	0.018
3	C1-C2-N3-C4 178°; C2-N3-C4-C5 -178°; C2-N3-C7-C8 67°	0.061

**NCC/N=C/CC(N)=O**

conformer	shape	energy above the lowest (eV)
1	H10-N1-C2-C3 174°; N1-C2-C3-N4 -63°; C2-C3-N4-C5 110°; N4-C5-C6-C7 102°; C5-C6-C7-N8 -24°; hydrogen bond N8-H···N1 2.20 Å	0.000
2	H10-N1-C2-C3 72°; N1-C2-C3-N4 -63°; C2-C3-N4-C5 114°; N4-C5-C6-C7 -9°; C5-C6-C7-N8 16°; hydrogen bond N8-H···N4 1.96 Å	0.045
3	H10-N1-C2-C3 -57°; N1-C2-C3-N4 61°; C2-C3-N4-C5 120°; N4-C5-C6-C7 1°; C5-C6-C7-N8 -9°; hydrogen bond N8-H···N4 1.97 Å	0.096
4	H10-N1-C2-C3 -167°; N1-C2-C3-N4 -44°; C2-C3-N4-C5 -88°; N4-C5-C6-C7 -89°; C5-C6-C7-N8 34°; hydrogen bond N8-H···N1 2.25 Å	0.110
5	H10-N1-C2-C3 57°; N1-C2-C3-N4 -63°; C2-C3-N4-C5 -129°; N4-C5-C6-C7 -129°; C5-C6-C7-N8 134°	0.149

**NCC/N=C\CC(N)=O**

conformer	shape	energy above the lowest (eV)
1	H10-N1-C2-C3 167°; N1-C2-C3-N4 57°; C2-C3-N4-C5 -127°; N4-C5-C6-C7 103°; C5-C6-C7-N8 -51°; hydrogen bond N8-H···N1 2.08 Å	0.000
2	H10-N1-C2-C3 61°; N1-C2-C3-N4 -63°; C2-C3-N4-C5 -177°; N4-C5-C6-C7 -172°; C5-C6-C7-N8 144°	0.191
3	H10-N1-C2-C3 61°; N1-C2-C3-N4 -63°; C2-C3-N4-C5 -179°; N4-C5-C6-C7 85°; C5-C6-C7-N8 -2°	0.192
4	H10-N1-C2-C3 61°; N1-C2-C3-N4 -64°; C2-C3-N4-C5 172°; N4-C5-C6-C7 168°; C5-C6-C7-N8 -146°	0.194
5	H10-N1-C2-C3 -54°; N1-C2-C3-N4 59°; C2-C3-N4-C5 -175°; N4-C5-C6-C7 -175°; C5-C6-C7-N8 152°	0.213

**CSCO/C=C/c1ccc(F)cc1**

conformer	shape	energy above the lowest (eV)
1	C1-S2-C3-O4 67°; S2-C3-O4-C5 78°; C3-O4-C5-C6 -4°; C5-C6-C7-C8 -29°	0.000
2	C1-S2-C3-O4 64°; S2-C3-O4-C5 68°; C3-O4-C5-C6 166°; C5-C6-C7-C8 -23°	0.007
3	C1-S2-C3-O4 62°; S2-C3-O4-C5 67°; C3-O4-C5-C6 -178°; C5-C6-C7-C8 9°	0.011
4	C1-S2-C3-O4 68°; S2-C3-O4-C5 -178°; C3-O4-C5-C6 -4°; C5-C6-C7-C8 -28°	0.038
5	C1-S2-C3-O4 -68°; S2-C3-O4-C5 174°; C3-O4-C5-C6 -172°; C5-C6-C7-C8 -156°	0.113